Computed electron affinities of radicals (isolated molecules, 298.15 K, machine-learned potential, ±0.6 kcal/mol)

| radical | anion | electron affinity (kcal/mol) |
| --- | --- | --- |
| [O]C(=CC(=O)CC1CCC1)C1CCC1 | O=C(C=C([O-])C1CCC1)CC1CCC1 | 66.9 |